Calculated enthalpies of homolysis (gas phase, 298.15 K, some bonds left out, machine-learned potential, ±1.9 kJ/mol):

C=CC=CC(F)(F)F

bond	radicals formed	enthalpy of homolysis (kJ/mol)
C-C	[CH]=C + [CH]=CC(F)(F)F	493
C-C	[CH]=CC=C + F[C](F)F	462
C-F	C=CC=C[C](F)F + [F]	462
C-H	[CH]=CC=CC(F)(F)F + [H]	469
C-H	C=[C]C=CC(F)(F)F + [H]	425
C-H	C=C[C]=CC(F)(F)F + [H]	432
C-H	C=CC=[C]C(F)(F)F + [H]	478

COC(CB(O)O)OC

bond	radicals formed	enthalpy of homolysis (kJ/mol)
C-O	[CH3] + COC([O])CB(O)O	345
C-O	C[O] + CO[CH]CB(O)O	373
C-C	CO[CH]OC + [CH2]B(O)O	367
C-B	[CH2]C(OC)OC + O[B]O	451
B-O	COC(C[B]O)OC + [OH]	631
C-H	[CH2]OC(CB(O)O)OC + [H]	404
C-H	CO[C](CB(O)O)OC + [H]	401
C-H	COC([CH]B(O)O)OC + [H]	407
O-H	COC(CB([O])O)OC + [H]	484

CP(C)C=CCBr

bond	radicals formed	enthalpy of homolysis (kJ/mol)
C-P	[CH3] + C[P]C=CCBr	292
C-P	C[P]C + [CH]=CCBr	357
C-C	[CH]=CP(C)C + [CH2]Br	416
C-Br	[CH2]C=CP(C)C + [Br]	234
C-H	[CH2]P(C)C=CCBr + [H]	409
C-H	CP(C)[C]=CCBr + [H]	427
C-H	CP(C)C=[C]CBr + [H]	452
C-H	CP(C)C=C[CH]Br + [H]	356

OCC=NO

bond	radicals formed	enthalpy of homolysis (kJ/mol)
C-O	[OH] + [CH2]C=NO	332
C-C	[CH2]O + [CH]=NO	391
N-O	[N]=CCO + [OH]	262
O-H	[O]CC=NO + [H]	445
C-H	O[CH]C=NO + [H]	326
C-H	OC[C]=NO + [H]	442
O-H	[O]N=CCO + [H]	355

CC#Cc1ccccn1

bond	radicals formed	enthalpy of homolysis (kJ/mol)
C-C	[C]#CC + [c]1ccccn1	557
C-H	[CH2]C#Cc1ccccn1 + [H]	372
C-H	CC#Cc1[c]cccn1 + [H]	475
C-H	CC#Cc1c[c]ccn1 + [H]	469
C-H	CC#Cc1cc[c]cn1 + [H]	475
C-H	CC#Cc1ccc[c]n1 + [H]	448

C=CCC1=CCC1

bond	radicals formed	enthalpy of homolysis (kJ/mol)
C-C	[CH]=C + [CH2]C1=CCC1	357
C-C	[CH2]C=C + [C]1=CCC1	372
C-H	[CH]=CCC1=CCC1 + [H]	465
C-H	C=[C]CC1=CCC1 + [H]	452
C-H	C=C[CH]C1=CCC1 + [H]	319
C-H	C=CCC1=[C]CC1 + [H]	467
C-H	C=CCC1=C[CH]C1 + [H]	382
C-H	C=CCC1=CC[CH]1 + [H]	383